# Calculated conformers of CSC#C[C@H]1OCC[C@@H]1OC(F)(F)F (gas phase, atoms numbered as in the SMILES, hydrogens last, machine-learned potential, ±0.4 kJ/mol)

conformer: shape | energy above the lowest (kJ/mol)
- 1: C8-C9-O10-C11 152°; C9-O10-C11-F12 -64° | 0.00
- 2: C8-C9-O10-C11 100°; C9-O10-C11-F12 65° | 1.52
- 3: C8-C9-O10-C11 152°; C9-O10-C11-F12 -64° | 1.71
- 4: C8-C9-O10-C11 98°; C9-O10-C11-F12 -176° | 2.87
- 5: C8-C9-O10-C11 100°; C9-O10-C11-F12 -176° | 2.92